Computed bond lengths and angles (gas phase, atoms numbered as in the SMILES, hydrogens last)

FC(F)(F)O[C@@H]1SCC[C@@H]2CCCC[C@@H]21:

bond     length (Å)
F1-C2    1.320
C2-F3    1.342
C2-F4    1.335
C2-O5    1.339
O5-C6    1.438
C6-S7    1.813
S7-C8    1.810
C8-C9    1.520
C9-C10   1.530
C10-C11  1.531
C11-C12  1.526
C12-C13  1.525
C13-C14  1.526
C14-C15  1.527
C15-C6   1.519
C15-C10  1.539

angle       value (degrees)
F1-C2-F3    108.2
F1-C2-F4    108.6
F1-C2-O5    108.2
F3-C2-F4    106.4
F3-C2-O5    112.2
F4-C2-O5    113.0
C2-O5-C6    115.3
O5-C6-S7    106.6
O5-C6-C15   109.1
S7-C6-C15   114.1
C6-S7-C8    95.4
S7-C8-C9    112.3
C8-C9-C10   112.7
C9-C10-C11  111.8

FC(F)(F)O[C@@H]1SCC[C@H]2CCCC[C@@H]21:

bond     length (Å)
F1-C2    1.342
C2-F3    1.322
C2-F4    1.334
C2-O5    1.337
O5-C6    1.450
C6-S7    1.797
S7-C8    1.808
C8-C9    1.518
C9-C10   1.526
C10-C11  1.528
C11-C12  1.523
C12-C13  1.523
C13-C14  1.523
C14-C15  1.529
C15-C6   1.524
C15-C10  1.533

angle       value (degrees)
F1-C2-F3    108.0
F1-C2-F4    106.3
F1-C2-O5    112.2
F3-C2-F4    108.5
F3-C2-O5    108.3
F4-C2-O5    113.3
C2-O5-C6    115.9
O5-C6-S7    110.8
O5-C6-C15   107.5
S7-C6-C15   113.7
C6-S7-C8    97.5
S7-C8-C9    112.4
C8-C9-C10   113.2
C9-C10-C11  110.2

FC(F)(F)O[C@@H]1SCC[C@@H]2NCC[C@@H]21:

bond     length (Å)
F1-C2    1.332
C2-F3    1.342
C2-F4    1.322
C2-O5    1.339
O5-C6    1.453
C6-S7    1.798
S7-C8    1.808
C8-C9    1.519
C9-C10   1.519
C10-N11  1.464
N11-C12  1.473
C12-C13  1.553
C13-C14  1.535
C14-C6   1.527
C14-C10  1.541

angle       value (degrees)
F1-C2-F3    106.4
F1-C2-F4    108.7
F1-C2-O5    113.4
F3-C2-F4    108.0
F3-C2-O5    112.1
F4-C2-O5    108.1
C2-O5-C6    116.0
O5-C6-S7    110.4
O5-C6-C14   108.7
S7-C6-C14   113.6
C6-S7-C8    97.0
S7-C8-C9    112.0
C8-C9-C10   113.8
C9-C10-N11  113.4

FC(F)(F)O[C@@H]1SCN[C@@H]1CCC[C@]12CCCC[C@@H]1CCCC2:

bond     length (Å)
F1-C2    1.331
C2-F3    1.325
C2-F4    1.340
C2-O5    1.340
O5-C6    1.445
C6-S7    1.799
S7-C8    1.862
C8-N9    1.436
N9-C10   1.459
C10-C11  1.523
C11-C12  1.529
C12-C13  1.528
C13-C14  1.543
C14-C15  1.536
C15-C16  1.527
C16-C17  1.526
C17-C18  1.526
C18-C19  1.526
C19-C20  1.527
C20-C21  1.526
C21-C22  1.526
C22-C23  1.526
C10-C6   1.541
C19-C14  1.547
C23-C14  1.534

angle       value (degrees)
F1-C2-F3    108.1
F1-C2-F4    106.6
F1-C2-O5    113.5
F3-C2-F4    108.1
F3-C2-O5    107.8
F4-C2-O5    112.7
C2-O5-C6    117.8
O5-C6-S7    113.7
O5-C6-C10   106.1
S7-C6-C10   105.4
C6-S7-C8    91.5
S7-C8-N9    108.0
C8-N9-C10   107.9
N9-C10-C11  110.6